# Conformers, computed (isolated molecules, atoms numbered as in the SMILES, hydrogens last, machine-learned potential, ±0.004 eV)

## NC(=O)[C@H](Oc1nnon1)c1cnnn1/C=C/Br

conformer	shape	energy above the lowest (eV)
1	H19-N1-C2-O3 179°; N1-C2-C4-O5 -10°; C2-C4-O5-C6 160°; C4-O5-C6-N7 176°; C2-C4-C11-C12 -124°	0.000
2	H19-N1-C2-O3 173°; N1-C2-C4-O5 -170°; C2-C4-O5-C6 69°; C4-O5-C6-N7 -172°; C2-C4-C11-C12 -117°	0.001
3	H19-N1-C2-O3 -4°; N1-C2-C4-O5 21°; C2-C4-O5-C6 78°; C4-O5-C6-N7 -176°; C2-C4-C11-C12 107°	0.007
4	H19-N1-C2-O3 4°; N1-C2-C4-O5 178°; C2-C4-O5-C6 66°; C4-O5-C6-N7 18°; C2-C4-C11-C12 -116°	0.031
5	H19-N1-C2-O3 174°; N1-C2-C4-O5 172°; C2-C4-O5-C6 76°; C4-O5-C6-N7 -169°; C2-C4-C11-C12 -124°	0.039

## NC(=O)[C@H](c1cccc(CO)n1)[C@]12CCCC[C@H]1CCCN2

conformer	shape	energy above the lowest (eV)
1	H23-N1-C2-O3 -4°; N1-C2-C4-C5 -114°; C2-C4-C5-C6 -33°; C8-C9-C10-O11 -174°; C9-C10-O11-H31 -9°; C4 on C13 equatorial; N22 on C13 axial; C19 on C18 equatorial; C4 on C13 axial; C14 on C13 equatorial; C17 on C18 axial; hydrogen bond O11-H···N12 1.97 Å	0.000
2	H23-N1-C2-O3 161°; N1-C2-C4-C5 48°; C2-C4-C5-C6 136°; C8-C9-C10-O11 -1°; C9-C10-O11-H31 178°; C4 on C13 equatorial; N22 on C13 axial; C19 on C18 equatorial; C4 on C13 axial; C14 on C13 equatorial; C17 on C18 axial; hydrogen bond N1-H···N12 2.01 Å	0.062
3	H23-N1-C2-O3 -172°; N1-C2-C4-C5 -113°; C2-C4-C5-C6 -32°; C8-C9-C10-O11 1°; C9-C10-O11-H31 -179°; C4 on C13 equatorial; N22 on C13 axial; C19 on C18 equatorial; C4 on C13 axial; C14 on C13 equatorial; C17 on C18 axial	0.106
4	H23-N1-C2-O3 -7°; N1-C2-C4-C5 -112°; C2-C4-C5-C6 -46°; C8-C9-C10-O11 178°; C9-C10-O11-H31 4°; C4 on C13 equatorial; N22 on C13 axial; C19 on C18 equatorial; C4 on C13 axial; C14 on C13 equatorial; C17 on C18 axial; hydrogen bond O11-H···N12 1.96 Å	0.117